Calculated positions (Å), a relaxed molecule. Atoms in the order of the SMILES, hydrogens last

atom	x (Å)	y (Å)	z (Å)
C1	1.417	-1.343	-0.822
C2	0.774	-0.025	-0.536
O3	1.126	1.057	-0.916
S4	-0.717	-0.158	0.524
C5	-1.241	1.516	0.675
O6	-1.695	-0.896	-0.223
O7	-0.277	-0.633	1.804
H8	1.693	-1.817	0.119
H9	2.290	-1.189	-1.448
H10	0.695	-1.991	-1.318
H11	-0.456	2.095	1.149
H12	-1.480	1.905	-0.311
H13	-2.129	1.476	1.302

SMILES: CC(=O)S(C)(=O)=O